Geometry of COCCC=C=CC(C)(C)C, C10H18O (calculated, isolated molecules, Å, at the energy minimum):

Rotational constants (GHz): 1.555, 0.701, 0.558

29
COCCC=C=CC(C)(C)C C10H18O
C 0.3923 0.1051 2.9255
O -0.7268 -0.1621 2.1162
C -0.9571 -1.5502 2.0035
C -2.1590 -1.7833 1.1194
C -1.9399 -1.4635 -0.3369
C -0.8011 -1.0816 -0.8561
C 0.3343 -0.6639 -1.3543
C 0.7597 0.7861 -1.4613
C -0.3207 1.7191 -0.9299
C 1.0455 1.1006 -2.9307
C 2.0433 0.9698 -0.6487
H 0.5248 1.1832 2.9554
H 0.2424 -0.2680 3.9439
H 1.2963 -0.3577 2.5159
H -1.1386 -1.9744 2.9984
H -0.0708 -2.0413 1.5824
H -2.4593 -2.8303 1.2118
H -2.9916 -1.1865 1.4978
H -2.7978 -1.5710 -0.9923
H 1.0450 -1.3987 -1.7248
H -1.2350 1.6295 -1.5170
H 0.0227 2.7531 -0.9875
H -0.5616 1.4829 0.1063
H 1.8104 0.4339 -3.3321
H 0.1439 0.9853 -3.5320
H 1.4012 2.1268 -3.0359
H 2.4106 1.9924 -0.7492
H 1.8606 0.7714 0.4072
H 2.8260 0.2932 -0.9951